Effects of one substituent, computed (gas phase, 298.15 K, ±0.02 eV):

**Addition of hydrogen cyanide to the carbonyl group with C#N**

substituent: molecule; product; reaction enthalpy (eV)
amino: NCC(=O)CC(F)(F)F; N#CC(O)(CN)CC(F)(F)F; -0.578
trifluoromethyl: O=C(CC(F)(F)F)CC(F)(F)F; N#CC(O)(CC(F)(F)F)CC(F)(F)F; -0.380
vinyl: C=CCC(=O)CC(F)(F)F; C=CCC(O)(C#N)CC(F)(F)F; -0.502
methylthio: CSCC(=O)CC(F)(F)F; CSCC(O)(C#N)CC(F)(F)F; -0.465
cyclopropyl: O=C(CC1CC1)CC(F)(F)F; N#CC(O)(CC1CC1)CC(F)(F)F; -0.488
methoxycarbonyl: COC(=O)CC(=O)CC(F)(F)F; COC(=O)CC(O)(C#N)CC(F)(F)F; -0.520
bromo: O=C(CBr)CC(F)(F)F; N#CC(O)(CBr)CC(F)(F)F; -0.480
cyano: N#CCC(=O)CC(F)(F)F; N#CCC(O)(C#N)CC(F)(F)F; -0.428
acetoxy: CC(=O)OCC(=O)CC(F)(F)F; CC(=O)OCC(O)(C#N)CC(F)(F)F; -0.479
hydroperoxy: O=C(COO)CC(F)(F)F; N#CC(O)(COO)CC(F)(F)F; -0.407
chloro: O=C(CCl)CC(F)(F)F; N#CC(O)(CCl)CC(F)(F)F; -0.500
carboxy: O=C(O)CC(=O)CC(F)(F)F; N#CC(O)(CC(=O)O)CC(F)(F)F; -0.506

**Bond dissociation enthalpy**

substituent: molecule; product; bond dissociation enthalpy (eV)
ethyl: CCCC(=O)c1cccc(C(C)C)c1; CCC[C]=O + CC(C)c1c[c]ccc1; 4.245
amino: CC(C)c1cccc(C(=O)CN)c1; CC(C)c1c[c]ccc1 + NC[C]=O; 4.234
methoxycarbonyl: COC(=O)CC(=O)c1cccc(C(C)C)c1; COC(=O)C[C]=O + CC(C)c1c[c]ccc1; 4.321
acetoxy: CC(=O)OCC(=O)c1cccc(C(C)C)c1; CC(=O)OC[C]=O + CC(C)c1c[c]ccc1; 4.279
tert-butyl: CC(C)c1cccc(C(=O)CC(C)(C)C)c1; CC(C)c1c[c]ccc1 + CC(C)(C)C[C]=O; 4.192
methyl: CCC(=O)c1cccc(C(C)C)c1; CC[C]=O + CC(C)c1c[c]ccc1; 4.247
mercapto: CC(C)c1cccc(C(=O)CS)c1; CC(C)c1c[c]ccc1 + O=[C]CS; 4.250
carboxy: CC(C)c1cccc(C(=O)CC(=O)O)c1; CC(C)c1c[c]ccc1 + O=[C]CC(=O)O; 4.330
trifluoromethyl: CC(C)c1cccc(C(=O)CC(F)(F)F)c1; CC(C)c1c[c]ccc1 + O=[C]CC(F)(F)F; 4.271
hydroxy: CC(C)c1cccc(C(=O)CO)c1; CC(C)c1c[c]ccc1 + O=[C]CO; 4.383
dimethylamino: CC(C)c1cccc(C(=O)CN(C)C)c1; CC(C)c1c[c]ccc1 + CN(C)C[C]=O; 4.174
ethynyl: C#CCC(=O)c1cccc(C(C)C)c1; C#CC[C]=O + CC(C)c1c[c]ccc1; 4.297

formyl: CCNC(=O)CC=O; CCN[C]=O + [CH2]C=O; 3.516
chloro: CCNC(=O)CCl; CCN[C]=O + [CH2]Cl; 3.720
methoxy: CCNC(=O)COC; CCN[C]=O + [CH2]OC; 3.698
vinyl: C=CCC(=O)NCC; [CH2]C=C + CCN[C]=O; 3.145
tert-butyl: CCNC(=O)CC(C)(C)C; CCN[C]=O + [CH2]C(C)(C)C; 3.815
isopropyl: CCNC(=O)CC(C)C; CCN[C]=O + [CH2]C(C)C; 3.830
acetamido: CCNC(=O)CNC(C)=O; CCN[C]=O + [CH2]NC(C)=O; 3.614
methoxycarbonyl: CCNC(=O)CC(=O)OC; CCN[C]=O + [CH2]C(=O)OC; 3.674
dimethylamino: CCNC(=O)CN(C)C; CCN[C]=O + [CH2]N(C)C; 3.530
fluoro: CCNC(=O)CF; CCN[C]=O + [CH2]F; 3.872
dimethoxyphosphoryloxy: CCNC(=O)COP(=O)(OC)OC; CCN[C]=O + [CH2]OP(=O)(OC)OC; 3.869
trifluoromethyl: CCNC(=O)CC(F)(F)F; CCN[C]=O + [CH2]C(F)(F)F; 3.832